Proton affinities (calculated, gas phase, 298.15 K, machine-learned potential, ±0.6 kcal/mol)

**CC(=O)C1CCN(Br)C(=O)C1**

ion formed: atom, proton affinity (kcal/mol)
- CC(=O)C1CCN(Br)C(=[OH+])C1: O, 217.3
- CC(=[OH+])C1CCN(Br)C(=O)C1: O, 191.3

**CC(=O)C1CCN(C#N)C(=O)C1**

- CC(=O)C1CCN(C#N)C(=[OH+])C1: O, 203.2
- CC(=O)C1CCN(C#[NH+])C(=O)C1: N, 202.8
- CC(=[OH+])C1CCN(C#N)C(=O)C1: O, 192.7

**CC(=O)C1CCN(C(=O)O)C(=O)C1**

- CC(=O)C1CCN(C(=O)O)C(=[OH+])C1: O, 213.7
- CC(=O)C1CCN(C(O)=[OH+])C(=O)C1: O, 210.4
- CC(=[OH+])C1CCN(C(=O)O)C(=O)C1: O, 192.7

**CC(=O)C1CCN(C(N)=O)C(=O)C1**

- CC(=O)C1CCN(C(N)=[OH+])C(=O)C1: O, 218.7
- CC(=O)C1CCN(C(N)=O)C(=[OH+])C1: O, 218.4
- CC(=[OH+])C1CCN(C(N)=O)C(=O)C1: O, 200.6

**CC(=O)C1CCN(Cc2ccccc2)C(=O)C1**

- CC(=O)C1CCN(Cc2ccccc2)C(=[OH+])C1: O, 225.4
- CC(=[OH+])C1CCN(Cc2ccccc2)C(=O)C1: O, 203.8

**CC(=O)C1CCN(F)C(=O)C1**

- CC(=O)C1CCN(F)C(=[OH+])C1: O, 213.5
- CC(=[OH+])C1CCN(F)C(=O)C1: O, 188.1